Calculated electron affinities of radicals (isolated molecules, 298.15 K, ±0.5 kcal/mol)

{"radical": "C=CC1=C[N]C(N(C)C)=N1", "anion": "C=Cc1c[n-]c(N(C)C)n1", "electron_affinity_kcal_per_mol": 44.8}
{"radical": "[O]C(Cc1ccccc1)CC(F)(F)F", "anion": "[O-]C(Cc1ccccc1)CC(F)(F)F", "electron_affinity_kcal_per_mol": 60.8}